Bond strengths of CC(Cl)[N+](=O)[O-] (computed, gas phase, 298.15 K, ±0.4 kcal/mol):

bond: radicals formed | bond dissociation enthalpy (kcal/mol)
- C-H: [CH2]C(Cl)[N+](=O)[O-] + hydrogen atom, [H] | 103.0
- C-H: C[C](Cl)[N+](=O)[O-] + hydrogen atom, [H] | 92.9
- C-C: methyl radical, [CH3] + O=[N+]([O-])[CH]Cl | 87.5
- C-Cl: C[CH][N+](=O)[O-] + chlorine atom, [Cl] | 75.8
- C-N: C[CH]Cl + O=[N+][O-] | 54.3